Relaxed molecules: calculated positions (Å); atoms in no particular order

atom x y z
H1 -2.671 -0.104 1.888
H2 0.860 -2.017 -0.480
H3 0.689 1.517 -2.853
H4 2.491 1.176 -0.393
H5 1.449 -1.327 -1.992
C6 1.610 1.094 0.246
C7 -1.395 0.362 0.308
H8 -0.435 2.465 -1.881
H9 -2.210 0.945 -0.125
C10 -1.671 -0.246 1.479
H11 -1.168 -2.644 2.702
Si12 0.183 0.366 -0.716
C13 0.600 -1.357 -1.306
H14 0.764 -1.493 1.865
H15 -0.353 -0.707 3.838
C16 -0.176 1.452 -2.193
H17 1.878 0.479 1.105
H18 1.364 2.092 0.609
H19 -0.244 -1.799 -1.838
H20 -1.011 1.060 -2.775
Si21 -0.551 -1.316 2.507

Bonds of each atom but hydrogen, with their lengths:
C6: H4 1.091, Si12 1.869, H17 1.090, H18 1.090
C7: H9 1.092, C10 1.348, Si12 1.881
C10: H1 1.090, C7 1.348, Si21 1.859
Si12: C6 1.869, C7 1.881, C13 1.868, C16 1.868
C13: H2 1.089, H5 1.092, Si12 1.868, H19 1.091
C16: H3 1.090, H8 1.091, Si12 1.868, H20 1.091
Si21: C10 1.859, H11 1.477, H14 1.474, H15 1.477

Double bond: C7=C10

SMILES: C[Si](C)(C)/C=C\[SiH3]

Atoms in the order of the SMILES: C16, Si12, C13, C6, C7, C10, Si21

---

atom x y z
H1 -1.601 1.156 1.172
C2 -1.320 -1.118 -1.034
C3 -0.450 -1.208 0.229
C4 -0.582 3.113 1.167
C5 0.452 1.148 0.473
S6 1.686 2.330 0.262
H7 2.200 -2.573 0.234
C8 0.660 3.575 0.827
C9 2.181 -1.927 -0.647
H10 -0.734 -1.372 -1.917
N11 1.890 -0.552 -0.274
H12 3.165 -1.961 -1.106
H13 1.022 4.587 0.883
C14 -0.701 1.715 0.962
H15 -1.373 3.740 1.545
N16 -3.364 -2.745 -0.871
H17 -1.055 -0.969 1.101
C18 -2.467 -2.022 -0.960
H19 -1.685 -0.101 -1.170
C20 0.714 -0.251 0.126
H21 -0.093 -2.227 0.354
H22 1.458 -2.338 -1.354

Bonds of each atom but hydrogen, with their lengths:
C2: C3 1.536, H10 1.090, C18 1.462, H19 1.089
C3: C2 1.536, H17 1.088, C20 1.510, H21 1.087
C4: C8 1.368, C14 1.418, H15 1.078
C5: S6 1.722, C14 1.375, C20 1.465
S6: C5 1.722, C8 1.709
C8: C4 1.368, S6 1.709, H13 1.076
C9: H7 1.093, N11 1.454, H12 1.086, H22 1.092
N11: C9 1.454, C20 1.278
C14: H1 1.080, C4 1.418, C5 1.375
N16: C18 1.156
C18: C2 1.462, N16 1.156
C20: C3 1.510, C5 1.465, N11 1.278

Double bond: N11=C20
Triple bond: N16#C18
Aromatic bonds: C4:C8, C4:C14, C5:S6, C5:C14, S6:C8

SMILES: C/N=C(\CCC#N)c1cccs1

Atoms in the order of the SMILES: C9, N11, C20, C3, C2, C18, N16, C5, C14, C4, C8, S6

---

atom x y z
C1 0.188 -0.372 0.568
H2 2.751 2.871 1.144
H3 -1.816 -1.250 0.754
H4 -2.244 0.937 -0.258
H5 -0.533 -3.014 -0.506
H6 0.983 -0.773 1.179
C7 -1.079 -0.983 -0.005
H8 -1.344 0.445 -1.715
C9 2.152 1.970 1.047
H10 1.833 1.636 2.031
C11 -0.906 -2.115 -0.998
H12 2.742 1.192 0.564
C13 -1.353 0.428 -0.625
C14 -0.056 0.840 0.034
H15 -0.191 -1.835 -1.773
H16 -1.853 -2.362 -1.479
S17 0.724 2.384 0.036

Bonds of each atom but hydrogen, with their lengths:
C1: H6 1.080, C7 1.519, C14 1.347
C7: C1 1.519, H3 1.091, C11 1.516, C13 1.565
C9: H2 1.086, H10 1.087, H12 1.089, S17 1.798
C11: H5 1.091, C7 1.516, H15 1.091, H16 1.090
C13: H4 1.090, C7 1.565, H8 1.090, C14 1.512
C14: C1 1.347, C13 1.512, S17 1.730
S17: C9 1.798, C14 1.730

Double bond: C1=C14

SMILES: CSC1=C[C@H](C)C1

Atoms in the order of the SMILES: C9, S17, C14, C1, C7, C11, C13